**Computed conformers (isolated molecules, atoms numbered as in the SMILES, hydrogens last, ±0.1 kcal/mol)**

N#CCCN(C=O)CC(N)=O:

conformer: shape | ΔE (kcal/mol)
1: C2-C3-C4-N5 60°; C3-C4-N5-C6 -103°; C4-N5-C6-O7 173°; C4-N5-C8-C9 -89°; N5-C8-C9-N10 -76°; hydrogen bond N10-H···O7 2.08 Å | 0.00
2: C2-C3-C4-N5 -180°; C3-C4-N5-C6 -108°; C4-N5-C6-O7 175°; C4-N5-C8-C9 -94°; N5-C8-C9-N10 -76°; hydrogen bond N10-H···O7 2.07 Å | 1.04
3: C2-C3-C4-N5 -63°; C3-C4-N5-C6 111°; C4-N5-C6-O7 170°; C4-N5-C8-C9 -84°; N5-C8-C9-N10 -79°; hydrogen bond N10-H···O7 2.13 Å | 1.89

N#CCCN(C=O)CCCO:

1: C2-C3-C4-N5 -65°; C3-C4-N5-C6 -70°; C4-N5-C6-O7 5°; C4-N5-C8-C9 -72°; N5-C8-C9-C10 -68°; hydrogen bond O11-H···N1 2.19 Å | 0.00
2: C2-C3-C4-N5 65°; C3-C4-N5-C6 69°; C4-N5-C6-O7 -4°; C4-N5-C8-C9 80°; N5-C8-C9-C10 64° | 0.55
3: C2-C3-C4-N5 177°; C3-C4-N5-C6 -119°; C4-N5-C6-O7 -176°; C4-N5-C8-C9 -97°; N5-C8-C9-C10 -61°; hydrogen bond O11-H···O7 1.93 Å | 0.76
4: C2-C3-C4-N5 -61°; C3-C4-N5-C6 -77°; C4-N5-C6-O7 1°; C4-N5-C8-C9 76°; N5-C8-C9-C10 63° | 1.62
5: C2-C3-C4-N5 -60°; C3-C4-N5-C6 -75°; C4-N5-C6-O7 -1°; C4-N5-C8-C9 93°; N5-C8-C9-C10 -57° | 1.74

N#CCCN(C=O)CCCl:

1: C2-C3-C4-N5 -61°; C3-C4-N5-C6 -78°; C4-N5-C6-O7 2°; C4-N5-C8-C9 74°; N5-C8-C9-Cl10 63° | 0.00
2: C2-C3-C4-N5 -73°; C3-C4-N5-C6 -73°; C4-N5-C6-O7 3°; C4-N5-C8-C9 -86°; N5-C8-C9-Cl10 -62° | 0.69
3: C2-C3-C4-N5 -59°; C3-C4-N5-C6 -74°; C4-N5-C6-O7 -2°; C4-N5-C8-C9 94°; N5-C8-C9-Cl10 -64° | 0.70
4: C2-C3-C4-N5 -62°; C3-C4-N5-C6 -70°; C4-N5-C6-O7 5°; C4-N5-C8-C9 -76°; N5-C8-C9-Cl10 -180° | 0.86
5: C2-C3-C4-N5 175°; C3-C4-N5-C6 73°; C4-N5-C6-O7 1°; C4-N5-C8-C9 66°; N5-C8-C9-Cl10 62° | 1.23

N#CCCN(C=O)CCc1ccccc1:

1: C2-C3-C4-N5 -61°; C3-C4-N5-C6 -78°; C4-N5-C6-O7 3°; C4-N5-C8-C9 76°; N5-C8-C9-C10 62° | 0.00
2: C2-C3-C4-N5 -179°; C3-C4-N5-C6 -106°; C4-N5-C6-O7 -175°; C4-N5-C8-C9 -120°; N5-C8-C9-C10 60° | 1.05
3: C2-C3-C4-N5 -62°; C3-C4-N5-C6 -76°; C4-N5-C6-O7 1°; C4-N5-C8-C9 76°; N5-C8-C9-C10 -179° | 1.10
4: C2-C3-C4-N5 177°; C3-C4-N5-C6 79°; C4-N5-C6-O7 -4°; C4-N5-C8-C9 -75°; N5-C8-C9-C10 -63° | 1.39

N#CCCN(C=O)CCl:

1: C2-C3-C4-N5 59°; C3-C4-N5-C6 82°; C4-N5-C6-O7 -5°; C4-N5-C8-Cl9 -73° | 0.00
2: C2-C3-C4-N5 -179°; C3-C4-N5-C6 -73°; C4-N5-C6-O7 -3°; C4-N5-C8-Cl9 -75° | 1.42
3: C2-C3-C4-N5 177°; C3-C4-N5-C6 82°; C4-N5-C6-O7 -7°; C4-N5-C8-Cl9 -72° | 2.10
4: C2-C3-C4-N5 -53°; C3-C4-N5-C6 149°; C4-N5-C6-O7 -7°; C4-N5-C8-Cl9 -64° | 2.41
5: C2-C3-C4-N5 62°; C3-C4-N5-C6 -114°; C4-N5-C6-O7 -173°; C4-N5-C8-Cl9 69° | 2.76

N#CCCN(C=O)CN:

1: C2-C3-C4-N5 -67°; C3-C4-N5-C6 -72°; C4-N5-C6-O7 3°; C4-N5-C8-N9 -81°; N5-C8-N9-H17 61° | 0.00
2: C2-C3-C4-N5 59°; C3-C4-N5-C6 76°; C4-N5-C6-O7 -2°; C4-N5-C8-N9 -64°; N5-C8-N9-H17 -77° | 0.02
3: C2-C3-C4-N5 -65°; C3-C4-N5-C6 -77°; C4-N5-C6-O7 0°; C4-N5-C8-N9 -108°; N5-C8-N9-H17 -162° | 1.23
4: C2-C3-C4-N5 -179°; C3-C4-N5-C6 -77°; C4-N5-C6-O7 0°; C4-N5-C8-N9 -64°; N5-C8-N9-H17 -79° | 1.32
5: C2-C3-C4-N5 -177°; C3-C4-N5-C6 -74°; C4-N5-C6-O7 1°; C4-N5-C8-N9 -69°; N5-C8-N9-H17 66° | 1.91